Relaxed molecules, calculated positions (Å). Atoms in the order of the SMILES, hydrogens last

**N#C[C@H](CO)c1ccc(N)cc1**

| atom | x (Å) | y (Å) | z (Å) |
| --- | --- | --- | --- |
| N1 | 2.404 | -3.067 | -0.609 |
| C2 | 2.166 | -1.935 | -0.598 |
| C3 | 1.876 | -0.502 | -0.519 |
| C4 | 2.678 | 0.100 | 0.653 |
| O5 | 2.514 | 1.496 | 0.717 |
| C6 | 0.398 | -0.232 | -0.361 |
| C7 | -0.172 | 0.896 | -0.947 |
| C8 | -1.510 | 1.207 | -0.747 |
| C9 | -2.317 | 0.389 | 0.044 |
| N10 | -3.645 | 0.724 | 0.293 |
| C11 | -1.748 | -0.745 | 0.631 |
| C12 | -0.411 | -1.048 | 0.431 |
| H13 | 2.232 | -0.035 | -1.440 |
| H14 | 2.366 | -0.388 | 1.580 |
| H15 | 3.740 | -0.083 | 0.505 |
| H16 | 1.586 | 1.678 | 0.891 |
| H17 | 0.436 | 1.538 | -1.570 |
| H18 | -1.934 | 2.089 | -1.211 |
| H19 | -4.072 | 1.302 | -0.411 |
| H20 | -4.235 | -0.052 | 0.542 |
| H21 | -2.360 | -1.393 | 1.246 |
| H22 | 0.004 | -1.940 | 0.882 |

**C=C(C)c1ccc(C2CCC2)[nH]1**

| atom | x (Å) | y (Å) | z (Å) |
| --- | --- | --- | --- |
| C1 | -1.120 | 3.016 | -0.589 |
| C2 | -1.454 | 2.331 | 0.515 |
| C3 | -2.354 | 2.930 | 1.557 |
| C4 | -0.986 | 0.981 | 0.787 |
| C5 | -1.277 | 0.139 | 1.842 |
| C6 | -0.567 | -1.072 | 1.639 |
| C7 | 0.145 | -0.948 | 0.468 |
| C8 | 1.055 | -1.893 | -0.220 |
| C9 | 2.481 | -1.442 | -0.636 |
| C10 | 2.344 | -2.329 | -1.892 |
| C11 | 0.813 | -2.268 | -1.706 |
| N12 | -0.120 | 0.298 | -0.035 |
| H13 | -1.489 | 4.019 | -0.748 |
| H14 | -0.484 | 2.606 | -1.360 |
| H15 | -1.851 | 2.972 | 2.523 |
| H16 | -2.650 | 3.937 | 1.273 |
| H17 | -3.253 | 2.327 | 1.683 |
| H18 | -1.933 | 0.373 | 2.663 |
| H19 | -0.571 | -1.942 | 2.274 |
| H20 | 1.121 | -2.802 | 0.378 |
| H21 | 2.489 | -0.384 | -0.901 |
| H22 | 3.294 | -1.638 | 0.059 |
| H23 | 2.722 | -3.333 | -1.705 |
| H24 | 2.761 | -1.961 | -2.826 |
| H25 | 0.224 | -3.158 | -1.912 |
| H26 | 0.384 | -1.426 | -2.250 |
| H27 | 0.278 | 0.672 | -0.877 |